# Geometry (calculated, gas phase, Å, at the energy minimum)

## N#CC[C@H]1[C@@H](OC(=O)n2nc(S)cc2N)COCN1C(F)(F)F, C11H12F3N5O3S

35
C11H12F3N5O3S
N 0.1483 2.7167 0.5598
C -0.6747 2.0229 0.1383
C -1.6809 1.1349 -0.4413
C -1.0453 0.0681 -1.3518
C -0.4464 -1.1182 -0.5740
O 0.2156 -0.6812 0.6173
C 1.4162 -0.1266 0.4308
O 1.9492 0.0144 -0.6452
N 1.9698 0.2799 1.6222
N 1.3014 0.1153 2.8252
C 2.0442 0.7832 3.6777
S 1.6348 0.8746 5.3725
C 3.1800 1.3958 3.0875
C 3.1033 1.0613 1.7618
N 3.9425 1.3222 0.7174
C -1.5188 -2.0773 -0.0825
O -2.3321 -2.4953 -1.1596
C -2.9741 -1.3843 -1.7337
N -2.0553 -0.4192 -2.3013
C -1.5551 -0.7058 -3.5842
F -0.9990 0.3842 -4.1150
F -0.6058 -1.6617 -3.6161
F -2.5346 -1.1085 -4.3875
H -2.2565 0.6902 0.3697
H -2.3575 1.7348 -1.0479
H -0.2528 0.5444 -1.9233
H 0.2552 -1.6405 -1.2209
H 0.5350 0.1241 5.2468
H 3.9378 1.9877 3.5669
H 3.5395 1.1834 -0.1958
H 4.4923 2.1557 0.8242
H -1.0558 -2.9615 0.3455
H -2.1262 -1.5956 0.6928
H -3.6352 -1.7541 -2.5073
H -3.5590 -0.8639 -0.9690

Rotational constants (GHz): 0.540, 0.125, 0.117

## CCC[N@]1[C@@H](N(C)C)[C@]1(C)C(=O)OC, C10H20N2O2

34
C10H20N2O2
C -0.1375 -3.0042 2.5225
C -0.7213 -2.0198 1.5202
C 0.2835 -1.6600 0.4417
N -0.3087 -0.7390 -0.5255
C 0.5534 0.2079 -1.1735
N 0.3506 0.4147 -2.5707
C 1.0156 1.6354 -2.9908
C 0.8267 -0.7349 -3.3219
C -0.4637 0.6954 -0.1881
C -1.7575 1.3044 -0.6508
C 0.0983 1.1636 1.1178
O 1.2148 0.9419 1.5239
O -0.8067 1.8644 1.8195
C -0.3353 2.3342 3.0869
H 0.7435 -2.5847 3.0087
H -0.8596 -3.2578 3.2966
H 0.1630 -3.9295 2.0304
H -1.0324 -1.1076 2.0367
H -1.6152 -2.4323 1.0502
H 1.1918 -1.2592 0.8998
H 0.5580 -2.5548 -0.1212
H 1.5894 0.2322 -0.8223
H 0.6243 2.4783 -2.4227
H 2.1055 1.5934 -2.8439
H 0.8186 1.8081 -4.0472
H 1.9078 -0.9000 -3.1955
H 0.6251 -0.5817 -4.3806
H 0.2928 -1.6218 -2.9881
H -1.9738 0.9329 -1.6475
H -1.6910 2.3916 -0.6780
H -2.5674 1.0302 0.0224
H 0.5241 2.9855 2.9529
H -1.1664 2.8774 3.5213
H -0.0502 1.4958 3.7169

Rotational constants (GHz): 0.810, 0.522, 0.376

## C#CCC(=O)CS(C)(=O)=O, C6H8O3S

18
C6H8O3S
C 3.3870 -1.4769 -0.2164
C 2.3413 -1.2356 -0.7631
C 1.0460 -0.9508 -1.3736
C -0.0685 -0.9769 -0.3437
O -1.0464 -1.6748 -0.4676
C 0.0655 -0.0322 0.8348
S -0.7749 1.5048 0.4850
C -2.4826 1.0707 0.5199
O -0.5073 2.3981 1.5697
O -0.4288 1.8734 -0.8587
H 4.3178 -1.6920 0.2469
H 1.0528 0.0516 -1.8103
H 0.8075 -1.6741 -2.1499
H 1.0974 0.2606 1.0237
H -0.3766 -0.4637 1.7296
H -2.6659 0.2710 -0.1916
H -2.7487 0.7719 1.5295
H -3.0157 1.9750 0.2356

Rotational constants (GHz): 2.044, 0.757, 0.655

## CC(C)(C)[C@H]1CC[C@H](O)C1=O, C9H16O2

27
C9H16O2
C 0.2963 -1.6951 -1.7099
C 0.4892 -1.1575 -0.2930
C 1.8754 -1.5623 0.2062
C -0.5702 -1.7584 0.6305
C 0.3829 0.3826 -0.3261
C -0.8566 0.9775 -1.0234
C -1.1364 2.2954 -0.2873
C -0.8874 1.9051 1.1603
O -0.7203 2.9599 2.0611
C 0.3556 1.0441 1.0438
O 1.2035 1.0089 1.9063
H 1.0214 -1.2532 -2.3954
H -0.7036 -1.4852 -2.0894
H 0.4386 -2.7763 -1.7206
H 2.0647 -1.1782 1.2065
H 1.9598 -2.6496 0.2275
H 2.6512 -1.1759 -0.4569
H -0.4995 -2.8463 0.6159
H -0.4263 -1.4321 1.6616
H -1.5813 -1.4909 0.3213
H 1.2847 0.7640 -0.8178
H -0.7005 1.1188 -2.0899
H -1.7119 0.3101 -0.9051
H -0.4154 3.0636 -0.5730
H -2.1381 2.6808 -0.4596
H -1.7015 1.2370 1.4836
H 0.0256 2.7134 2.6228

Rotational constants (GHz): 1.887, 0.812, 0.674

## N#CCNc1ccccc1, C8H8N2

18
C8H8N2
N 2.2663 1.5417 -2.2958
C 2.0422 0.4595 -1.9562
C 1.7256 -0.9243 -1.5381
N 0.3440 -1.1409 -1.1925
C -0.2311 -0.4137 -0.1392
C -1.6255 -0.3512 -0.0545
C -2.2373 0.3110 0.9972
C -1.4724 0.9214 1.9883
C -0.0893 0.8625 1.9036
C 0.5355 0.2056 0.8467
H 1.9880 -1.5930 -2.3548
H 2.3667 -1.1823 -0.6968
H -0.2567 -1.1888 -1.9994
H -2.2256 -0.8311 -0.8172
H -3.3164 0.3512 1.0424
H -1.9495 1.4382 2.8076
H 0.5206 1.3388 2.6582
H 1.6147 0.1954 0.8006

Rotational constants (GHz): 2.807, 0.867, 0.767